**Calculated geometry of COC(=O)c1ccc(OC)cc1, C9H10O3 (isolated molecules, Å, at the energy minimum)**

22
COC(=O)c1ccc(OC)cc1
H 4.42 -2.34 -0.93
O -2.06 2.61 -0.25
C -0.01 1.62 -0.74
H 3.09 -3.54 -0.84
C 1.44 -1.76 0.14
H -2.58 0.28 1.04
C 3.53 -2.65 -0.39
C -0.72 -0.69 0.63
C 0.53 -0.60 0.03
C 0.88 0.57 -0.66
H -3.24 2.43 1.44
O 1.17 -2.79 0.71
H -0.98 -1.60 1.15
O 2.62 -1.55 -0.47
C -1.26 1.53 -0.12
C -3.33 2.56 0.36
H 0.24 2.53 -1.26
H 1.85 0.64 -1.13
C -1.62 0.37 0.56
H -3.93 1.75 -0.05
H 3.77 -2.86 0.65
H -3.81 3.51 0.14

Rotational constants (GHz): 3.275, 0.432, 0.384